# Calculated proton affinities (isolated molecules, 298.15 K, ±0.5 kcal/mol)

## O=S(=O)(c1cnn[nH]1)c1ccnn1COC1CCCS1

ion formed	atom	proton affinity (kcal/mol)
O=S(=O)(c1c[nH+]n[nH]1)c1ccnn1COC1CCCS1	N	217.2
O=S(=O)(c1cn[nH+][nH]1)c1ccnn1COC1CCCS1	N	209.5
O=S(=O)(c1cnn[nH]1)c1cc[nH+]n1COC1CCCS1	N	209.3
O=S(=O)(c1cnn[nH]1)c1ccnn1COC1CCC[SH+]1	S	201.5
O=S(=O)(c1cnn[nH]1)c1ccnn1C[OH+]C1CCCS1	O	196.5
O=S(=[OH+])(c1cnn[nH]1)c1ccnn1COC1CCCS1	O	191.5

## CCC=NCNC(C)=O

ion formed	atom	proton affinity (kcal/mol)
CCC=[NH+]CNC(C)=O	N	229.2
CCC=NCNC(C)=[OH+]	O	224.9

## CC(C)CN(C)C(=O)CC(C)(C)C

ion formed	atom	proton affinity (kcal/mol)
CC(C)CN(C)C(=[OH+])CC(C)(C)C	O	225.2

## CC(=O)OCN=C=N

ion formed	atom	proton affinity (kcal/mol)
CC(=O)OCN=C=[NH2+]	N	205.2
CC(=O)OC[NH+]=C=N	N	204.4
CC(=[OH+])OCN=C=N	O	200.4
CC(=O)[OH+]CN=C=N	O	178.2

## C1CSc2nsnc2C1

ion formed	atom	proton affinity (kcal/mol)
C1CSc2[nH+]snc2C1	N	209.4
C1CSc2ns[nH+]c2C1	N	205.5
C1C[SH+]c2nsnc2C1	S	190.6

## CN(C)C1CCCC(CO)C1

ion formed	atom	proton affinity (kcal/mol)
C[NH+](C)C1CCCC(CO)C1	N	236.1
CN(C)C1CCCC(C[OH2+])C1	O	192.0

## O=C(Cc1ccccc1)NCF

ion formed	atom	proton affinity (kcal/mol)
[OH+]=C(Cc1ccccc1)NCF	O	209.7

## C=CC(CC)OC(C)=N

ion formed	atom	proton affinity (kcal/mol)
C=CC(CC)OC(C)=[NH2+]	N	230.2
C=CC(CC)[OH+]C(C)=N	O	191.5